Bond strengths (calculated, gas phase, 298.15 K, from a machine-learned potential, ±0.6 kcal/mol):

C#Cc1ccno1

bond: radicals formed | bond dissociation enthalpy (kcal/mol)
C-C: [C]#C + [c]1ccno1 | 144.2
C-H: [C]#Cc1ccno1 + hydrogen atom, [H] | 131.6
C-H: C#Cc1[c]cno1 + hydrogen atom, [H] | 122.0
C-H: C#Cc1c[c]no1 + hydrogen atom, [H] | 117.1

C=C(C)c1cc(-c2ccc(C(F)(F)F)cc2)on1

C-C: C=[C]c1cc(-c2ccc(C(F)(F)F)cc2)on1 + methyl radical, [CH3] | 99.9
C-C: C=[C]C + FC(F)(F)c1ccc(-c2c[c]no2)cc1 | 120.3
C-C: C=C(C)c1c[c]on1 + FC(F)(F)c1cc[c]cc1 | 126.2
C-C: C=C(C)c1cc(-c2cc[c]cc2)on1 + F[C](F)F | 110.3
C-F: C=C(C)c1cc(-c2ccc([C](F)F)cc2)on1 + fluorine atom, [F] | 117.1
C-H: [CH]=C(C)c1cc(-c2ccc(C(F)(F)F)cc2)on1 + hydrogen atom, [H] | 112.1
C-H: [CH2]C(=C)c1cc(-c2ccc(C(F)(F)F)cc2)on1 + hydrogen atom, [H] | 90.0
C-H: C=C(C)c1[c]c(-c2ccc(C(F)(F)F)cc2)on1 + hydrogen atom, [H] | 120.5
C-H: C=C(C)c1cc(-c2[c]cc(C(F)(F)F)cc2)on1 + hydrogen atom, [H] | 113.5
C-H: C=C(C)c1cc(-c2c[c]c(C(F)(F)F)cc2)on1 + hydrogen atom, [H] | 114.4

C=C(C)c1cc(-c2ccc(F)cc2)on1

C-C: C=[C]c1cc(-c2ccc(F)cc2)on1 + methyl radical, [CH3] | 99.8
C-C: C=[C]C + Fc1ccc(-c2c[c]no2)cc1 | 120.0
C-C: C=C(C)c1c[c]on1 + Fc1cc[c]cc1 | 127.0
C-F: C=C(C)c1cc(-c2cc[c]cc2)on1 + fluorine atom, [F] | 126.6
C-H: [CH]=C(C)c1cc(-c2ccc(F)cc2)on1 + hydrogen atom, [H] | 112.1
C-H: [CH2]C(=C)c1cc(-c2ccc(F)cc2)on1 + hydrogen atom, [H] | 90.0
C-H: C=C(C)c1[c]c(-c2ccc(F)cc2)on1 + hydrogen atom, [H] | 120.4
C-H: C=C(C)c1cc(-c2[c]cc(F)cc2)on1 + hydrogen atom, [H] | 114.5
C-H: C=C(C)c1cc(-c2c[c]c(F)cc2)on1 + hydrogen atom, [H] | 115.5